Reaction enthalpies from bond strengths (computed, isolated molecules, 298.15 K, bond dissociation enthalpies in kcal/mol, ±0.6 kcal/mol):

O=c1cc(-c2ccco2)[nH]c(=O)[nH]1 + C -> Cc1ccco1 + O=c1cc[nH]c(=O)[nH]1
Broken: C-C in O=c1cc(-c2ccco2)[nH]c(=O)[nH]1 129.4, C-H in C 104.7
Formed: C-C in Cc1ccco1 112.9, C-H in O=c1cc[nH]c(=O)[nH]1 113.5
ΔH = 234.1 - 226.4 = 7.7 kcal/mol